Geometry, computed (isolated molecules, Å, at the energy minimum)

CNc1cccc(/N=N/[C@@H]2CCC[C@@H](NC(C)=O)CC2)c1C, C17H26N4O:

48
CNc1cccc(/N=N/[C@@H]2CCC[C@@H](NC(C)=O)CC2)c1C
H 2.9724 3.9353 -0.9466
C 1.3420 0.8961 -1.3917
H -5.6246 -2.7661 -1.3959
H 2.2030 0.2601 -1.1724
H -0.5014 1.4964 -0.4703
C 2.9729 2.8412 -0.9005
H -5.2719 -5.6523 -1.6570
H -1.2508 -5.1100 0.6227
C -1.7910 -4.2721 0.2046
C -3.7934 -3.4062 -0.8396
C 0.8936 1.1299 1.1373
O 4.3231 1.7738 2.9220
N -5.0501 -3.5900 -1.4022
H 4.2376 4.1352 0.8521
H -5.8701 -5.0602 -0.1007
H 1.8438 2.6066 2.3339
H -4.9445 -0.8240 -0.8892
N -1.3996 -0.6207 -0.3981
C -1.9344 -1.9497 -0.3534
C -5.7724 -4.8195 -1.1644
H -3.4482 -0.0531 -1.4039
N -0.1727 -0.5534 -0.2018
H 1.0572 3.2921 0.9181
H 5.3274 4.0191 4.0005
C -4.0129 -0.9772 -1.4412
H 3.8998 2.5096 -1.3729
C -3.2239 -2.1134 -0.8583
H 2.0141 2.4188 -2.7571
C -1.2116 -3.0195 0.1840
H 0.8588 0.4718 -2.2732
H -0.2210 -2.8444 0.5729
H 3.3841 1.3903 0.6373
H 0.9164 2.9901 -1.5314
C 0.3328 0.8225 -0.2466
H 6.5729 3.2821 3.0036
H 1.5613 0.3156 1.4303
C 1.6541 2.4466 1.2734
C -3.0736 -4.4731 -0.3034
H 5.7085 4.7131 2.4113
H -6.7653 -4.7270 -1.5957
C 3.0120 2.4139 0.5642
C 4.5906 2.8409 2.3940
H -4.2787 -1.1887 -2.4788
H -3.5053 -5.4623 -0.2787
C 1.7722 2.3318 -1.6976
H 0.0600 1.1191 1.8420
N 3.9965 3.2425 1.2420
C 5.6107 3.7885 2.9765

Rotational constants (GHz): 0.825, 0.086, 0.082

CNc1cccc(/N=N/[C@@H]2CCC[C@H](NC(C)=O)CC2)c1C, C17H26N4O:

48
CNc1cccc(/N=N/[C@@H]2CCC[C@H](NC(C)=O)CC2)c1C
H 2.2946 4.1161 -0.3423
C -1.4892 -3.3942 2.2250
H 0.4712 -2.3075 -1.8848
C 0.1500 -5.4131 -0.5389
H -0.7480 -7.8800 0.5513
H -0.8086 4.6864 -1.7946
H 0.2029 3.2717 -1.9803
C -0.5194 3.7519 -1.3145
H 3.1954 7.4163 -0.5793
C -0.7889 -3.7315 0.9407
N -0.8757 -6.0569 1.5661
H 1.1300 3.2518 1.6912
H -0.5641 2.8715 1.5597
H -2.2695 3.0660 -0.2318
H -1.2324 0.7792 0.8796
H -0.9464 -5.7252 2.5117
H -1.7591 -2.3450 2.2553
C -0.5790 0.8187 0.0014
N 1.4885 4.7138 -0.2985
H 1.2357 1.0072 1.0878
H 1.3223 1.6985 -0.5174
H -0.3863 4.9117 0.4760
C -1.3608 1.3478 -1.1969
H -0.6936 -7.9781 2.3052
N -0.1675 -0.5471 -0.3406
C -1.7277 2.8299 -1.1522
H 0.9658 -4.6964 -2.3846
C -0.4158 -2.7595 0.0133
C 0.4857 -4.4187 -1.4566
C 3.0126 6.4522 -1.0453
C -0.4855 -5.0820 0.6572
H -2.2671 0.7450 -1.2866
N -0.7538 -1.4070 0.3416
C -0.3569 -7.4014 1.4482
H 0.7368 -7.4363 1.4059
H -2.4255 3.0193 -1.9686
C 0.6801 1.6042 0.3626
C 1.6139 6.0074 -0.6915
H -2.3927 -3.9964 2.3341
H 3.7779 5.7447 -0.7329
H 0.3789 -6.4434 -0.7655
C 0.2150 -3.0915 -1.1900
C 0.3547 2.9670 0.9784
H 3.0714 6.5855 -2.1241
H -0.8494 -3.6013 3.0877
H -0.7695 1.1608 -2.0978
O 0.6601 6.7652 -0.7556
C 0.1890 4.1227 -0.0090

Rotational constants (GHz): 0.901, 0.081, 0.080

CNc1cccc(/N=N\[C@@H]2CCC[C@@H](NC(C)=O)CC2)c1C, C17H26N4O:

48
CNc1cccc(/N=N\[C@@H]2CCC[C@@H](NC(C)=O)CC2)c1C
C -0.8340 -1.9599 2.1807
C 2.0717 2.4686 -3.3493
C -0.7991 -2.8762 4.4649
O -1.9958 -2.6944 4.6108
H 3.4119 4.9406 -2.8822
H 1.0865 -3.6453 5.2471
H 0.0133 -2.8683 6.4251
H 3.3798 5.4923 -1.2135
H -1.5308 -2.3823 -2.0231
H -1.6282 0.1189 0.8260
H -0.1937 -2.7611 -0.9642
C 1.5501 1.3518 -3.9943
H 0.5684 -0.3663 2.1923
H -2.8637 -1.9378 0.2288
N -1.9225 0.0191 -1.5885
N -1.7363 1.0101 -2.3154
H 3.8825 3.8323 -1.5855
C 0.0672 2.6125 -1.9815
H -0.1056 -0.0226 -4.1347
H -1.6672 -1.3819 2.5846
C -0.7822 -0.7008 -0.9698
C -0.4024 1.4718 -2.6202
H 0.8225 -2.7806 3.2323
H -0.2880 3.2557 0.0517
C 0.0492 -3.5050 5.5439
H 3.0420 2.8443 -3.6361
C -2.0936 -2.6884 0.0393
C 1.3363 3.1090 -2.3487
H -0.1107 0.8363 0.3379
H 2.1246 0.8747 -4.7759
H -0.8375 4.3852 -1.1853
H 0.9041 -1.5602 0.9508
N -0.1379 -2.5058 3.3366
C -0.6344 -0.1154 0.4359
C -1.4016 -3.0985 1.3364
C 0.0983 -1.0041 1.4419
H 1.4029 4.4363 -0.8285
H -2.0991 -3.6461 1.9718
H 0.1379 -0.5233 -1.5275
H -2.6140 -3.5647 -0.3486
C -1.1225 -2.1882 -1.0296
H -0.5836 -3.7860 1.0937
C -0.7458 3.3258 -0.9396
H -0.3850 -4.4656 5.8095
C 3.1939 4.6381 -1.8587
C 0.3122 0.8432 -3.6405
N 1.8054 4.2570 -1.7306
H -1.7454 2.9057 -0.8699

Rotational constants (GHz): 0.513, 0.119, 0.107

CNc1cccc(/N=N/c2cccc3cnsc23)c1, C14H12N4S:

31
CNc1cccc(/N=N/c2cccc3cnsc23)c1
C -0.6761 3.1267 4.0345
H -0.1123 2.0647 -3.2908
C -0.2590 1.4122 2.5362
N -0.9082 3.7782 2.9274
H 0.6640 -1.8212 2.7639
C 0.0214 0.7836 4.8618
C 0.4058 -1.4523 -1.0418
S -0.6872 2.7905 1.6028
C 0.3954 -0.8249 3.0820
H 0.5415 -2.2598 -4.7972
C 0.1365 -0.7392 -3.3269
C 0.0866 0.1210 2.1161
N 0.3941 -1.2482 0.3631
C 0.7984 -3.0165 -2.8111
C 0.4964 -2.0374 -3.7385
H 0.6094 -1.2459 5.1757
H -0.7808 3.6446 4.9782
H -0.0011 1.0327 5.9137
H -0.4116 -0.1505 -5.1712
H -0.9937 2.0246 -4.8121
N -0.1210 0.2256 -4.2860
C -0.2950 1.7510 3.8970
H -0.1853 0.5248 -1.6022
H -1.7047 1.2971 -3.3581
C 0.3618 -0.4907 4.4436
C 0.7576 -2.7323 -1.4472
C -0.7738 1.4604 -3.9101
H 0.9915 -3.4759 -0.7001
N 0.0901 -0.0845 0.7141
H 1.0712 -4.0056 -3.1503
C 0.0880 -0.4527 -1.9663

Rotational constants (GHz): 0.679, 0.182, 0.144

CNc1cccc(NC(=O)OC)c1OCCC(=O)c1cc[nH]c1, C16H19N3O4:

42
CNc1cccc(NC(=O)OC)c1OCCC(=O)c1cc[nH]c1
C 1.7337 -1.2957 -1.4556
C 1.1240 4.5890 3.9750
C -0.6315 -1.5215 -2.0244
N -1.9277 -1.0974 -1.7035
H -1.1013 -2.7958 -3.6876
C -3.0984 -1.5284 -2.2393
O 0.0384 -0.1092 -0.2219
C 0.9681 1.4159 2.1508
O -4.1181 -0.8406 -1.6703
H -0.7038 -1.4578 1.1598
C 2.0383 -2.1607 -2.5137
H 1.0444 -1.1594 1.2552
O -3.2506 -2.3822 -3.0792
H 2.3926 0.0264 -0.0635
H -1.0935 0.9457 1.8169
H 4.4597 -1.8223 -0.9750
H 1.2739 -3.3580 -4.1061
H -1.9831 -0.3656 -1.0157
C -5.4048 -1.2133 -2.1644
O 2.0302 1.2150 1.5869
H 3.0667 -2.4123 -2.7253
H 4.2731 -0.3741 -1.9745
H -0.3178 -0.0045 3.0725
C 0.0735 -0.6930 1.0845
H -0.8160 4.6569 4.8210
C -0.3899 2.9718 3.6431
C 4.0819 -0.7991 -0.9836
H -1.3382 2.4739 3.7392
C 0.3830 -0.9981 -1.2258
H 2.7098 3.6808 2.7688
C -0.3179 -2.3861 -3.0741
C -0.1736 0.4171 2.0744
C 1.7130 3.6549 3.1703
C 1.0185 -2.6915 -3.2941
C 0.7552 2.6200 2.9531
H -5.4699 -1.0310 -3.2337
H -6.1120 -0.5910 -1.6277
N 2.6864 -0.7623 -0.6213
H 1.4940 5.5173 4.3705
H -5.5975 -2.2654 -1.9713
N -0.1531 4.1608 4.2559
H 4.6403 -0.2290 -0.2463

Rotational constants (GHz): 0.332, 0.140, 0.101

CNc1cccc(NC(=O)c2ccccc2)c1, C14H14N2O:

31
CNc1cccc(NC(=O)c2ccccc2)c1
H -0.4795 2.2663 -2.1055
H -5.2658 0.5105 1.3243
H -1.4486 0.8202 -0.6825
N 4.2455 0.7015 -0.3933
C 4.4001 -0.5306 0.3501
C -4.8708 -1.5903 1.5229
H 5.4597 -0.6995 0.5214
C 0.4911 1.9377 -1.7579
H 3.9807 -1.3977 -0.1694
H -5.8896 -1.8379 1.7852
H 3.9138 -0.4500 1.3210
N -0.6168 0.4019 -0.3052
H -2.9493 1.0831 0.7439
C 2.8982 2.0896 -1.8257
H 3.7981 2.5427 -2.2204
O 0.0854 -1.3960 0.9227
H -4.1705 -3.6143 1.6758
H 4.9885 0.8936 -1.0418
C -3.2132 0.0477 0.9145
H -1.8222 -3.0268 1.1018
C -3.9033 -2.5892 1.4629
C 0.5898 0.9331 -0.7962
C -2.2434 -0.9524 0.8449
C 1.8346 0.4978 -0.3440
C -2.5928 -2.2703 1.1357
H 1.5834 3.2828 -3.0127
H 1.8791 -0.2883 0.3879
C -0.8090 -0.6816 0.5050
C 2.9965 1.0820 -0.8570
C -4.5229 -0.2713 1.2567
C 1.6532 2.5056 -2.2649

Rotational constants (GHz): 1.177, 0.214, 0.184